# Isomers, computed (isolated molecules, 298.15 K, ±0.011 eV)

## C15H18O3

| isomer | ΔH relative to the lowest isomer listed (eV) |
| --- | --- |
| C=C[C@@H](CC(=O)O)OC/C=C/c1ccc(C)cc1 | 0.000 |
| C=C[C@@H](CC(=O)O)OC/C=C\c1ccc(C)cc1 | 0.085 |

## C8H7FN6

| isomer | ΔH relative to the lowest isomer listed (eV) |
| --- | --- |
| C/C(=N\c1nccnn1)n1cc(F)cn1 | 0.000 |
| C/C(=N/c1nccnn1)n1cc(F)cn1 | 0.202 |

## C10H17NO3S

| isomer | ΔH relative to the lowest isomer listed (eV) |
| --- | --- |
| COC(=O)[C@@]1(S)CCCC[C@@H](/C=N/O)C1 | 0.000 |
| COC(=O)[C@@]1(S)CCCC[C@H](/C=N\O)C1 | 0.008 |
| COC(=O)[C@@]1(S)CCCC[C@H](/C=N/O)C1 | 0.023 |
| COC(=O)[C@@]1(S)CCCC[C@@H](/C=N\O)C1 | 0.070 |

## C4H11BrOSSi

| isomer | ΔH relative to the lowest isomer listed (eV) |
| --- | --- |
| C[S@@](=O)CC[C@@H]([SiH3])Br | 0.000 |
| C[S@@](=O)[C@@H](Br)CC[SiH3] | 0.017 |